Reaction enthalpies from bond strengths, calculated (isolated molecules, 298.15 K, bond dissociation enthalpies in kJ/mol, machine-learned potential, ±3 kJ/mol)

CC(=O)Nc1nc2ccc(C(=O)O)cc2[nH]1 + hydrogen chloride, Cl -> O=C(CCl)Nc1nc2ccc(C(=O)O)cc2[nH]1 + hydrogen, [H][H]; broken C-H in CC(=O)Nc1nc2ccc(C(=O)O)cc2[nH]1 409, Cl-H in hydrogen chloride, Cl 431; formed C-Cl in O=C(CCl)Nc1nc2ccc(C(=O)O)cc2[nH]1 327, H-H in hydrogen, [H][H] 435; ΔH 840 - 762 = 78 kJ/mol